**Deprotonation enthalpies (computed, gas phase, 298.15 K, ±1.9 kJ/mol)**

NCc1nc(Cl)co1:

ion formed,atom,deprotonation enthalpy (kJ/mol)
[NH-]Cc1nc(Cl)co1,N,1608

C=CC(=O)CB(O)O:

ion formed,atom,deprotonation enthalpy (kJ/mol)
C=CC(=O)[CH-]B(O)O,C,1431
C=CC(=O)CB([O-])O,O,1470

CS(=O)C(F)Cl:

ion formed,atom,deprotonation enthalpy (kJ/mol)
CS(=O)[C-](F)Cl,C,1508
[CH2-]S(=O)C(F)Cl,C,1520

CSCCOS(C)(=O)=O:

ion formed,atom,deprotonation enthalpy (kJ/mol)
[CH2-]S(=O)(=O)OCCSC,C,1506

[O-][N+]#CC1CC1:

ion formed,atom,deprotonation enthalpy (kJ/mol)
[O-][N+]#C[C-]1CC1,C,1568

NNC1CNC(NO)N1:

ion formed,atom,deprotonation enthalpy (kJ/mol)
NNC1CNC(NO)[N-]1,N,1507
NNC1CNC(N[O-])N1,O,1519
NNC1C[N-]C(NO)N1,N,1561
NNC1CNC([N-]O)N1,N,1567
[NH-]NC1CNC(NO)N1,N,1574
N[N-]C1CNC(NO)N1,N,1576

CN(C)c1nc(O)co1:

ion formed,atom,deprotonation enthalpy (kJ/mol)
CN(C)c1nc([O-])co1,O,1473